## Vibrations (computed, gas phase, harmonic)

### O=C1OC[C@@H](B(O)O)[C@@H]1c1ccc(F)cc1, C10H10BFO4

Frequencies (harmonic, cm-1): 32, 48, 50, 65, 122, 133, 180, 196, 252, 261, 351, 371, 414, 419, 423, 491, 523, 547, 569, 576, 616, 634, 647, 676, 715, 733, 816, 832, 836, 864, 872, 930, 957, 967, 978, 1029, 1034, 1039, 1055, 1096, 1105, 1115, 1169, 1181, 1193, 1224, 1236, 1272, 1289, 1301, 1324, 1328, 1370, 1393, 1422, 1434, 1452, 1530, 1556, 1642, 1661, 1844, 3008, 3026, 3071, 3148, 3178, 3186, 3218, 3219, 3831, 3847
Zero-point energy: 515 kJ/mol
Entropy at 298.15 K (vibrations below 60 cm^-1 counted as 60): 495.7 J/(mol K)
Rotational constants (GHz): 0.814, 0.357, 0.272

### O=C1OC[C@@H](B(O)O)[C@H]1c1ccc(F)cc1, C10H10BFO4

Frequencies (harmonic, cm-1): 21, 43, 53, 66, 136, 157, 176, 232, 269, 289, 353, 403, 418, 422, 428, 483, 522, 549, 573, 578, 621, 645, 646, 698, 724, 743, 788, 823, 837, 848, 876, 928, 962, 973, 985, 1009, 1031, 1036, 1044, 1076, 1096, 1118, 1182, 1184, 1196, 1221, 1237, 1249, 1272, 1296, 1316, 1330, 1361, 1396, 1418, 1432, 1448, 1535, 1555, 1638, 1659, 1839, 3001, 3041, 3054, 3164, 3175, 3212, 3217, 3225, 3818, 3850
Zero-point energy: 516 kJ/mol
Entropy at 298.15 K (vibrations below 60 cm^-1 counted as 60): 489.4 J/(mol K)
Rotational constants (GHz): 0.942, 0.347, 0.298

### CC(=O)/C(=N/O)c1nnns1, C4H4N4O2S

Frequencies (harmonic, cm-1): 67, 84, 115, 162, 167, 255, 270, 326, 347, 486, 489, 567, 576, 645, 654, 664, 698, 748, 841, 934, 965, 1021, 1051, 1080, 1118, 1222, 1287, 1343, 1410, 1465, 1473, 1476, 1552, 1624, 1736, 3064, 3139, 3176, 3264
Zero-point energy: 249 kJ/mol
Entropy at 298.15 K (vibrations below 60 cm^-1 counted as 60): 412.6 J/(mol K)
Rotational constants (GHz): 1.601, 0.864, 0.563

### CC(=O)/C(=N\O)c1nnns1, C4H4N4O2S

Frequencies (harmonic, cm-1): 36, 49, 109, 124, 145, 160, 241, 288, 314, 405, 434, 470, 544, 568, 623, 659, 689, 710, 740, 883, 953, 989, 1022, 1043, 1072, 1208, 1271, 1337, 1385, 1395, 1470, 1477, 1493, 1672, 1787, 3044, 3119, 3167, 3831
Zero-point energy: 245 kJ/mol
Entropy at 298.15 K (vibrations below 60 cm^-1 counted as 60): 431.1 J/(mol K)
Rotational constants (GHz): 1.781, 0.705, 0.559

### C=CO[C@@H](/C=C/CC(=O)O)[N+](=O)[O-], C7H9NO5

Frequencies (harmonic, cm-1): 23, 36, 54, 61, 85, 113, 133, 164, 228, 248, 294, 332, 353, 432, 486, 521, 616, 630, 643, 655, 705, 726, 747, 826, 864, 896, 907, 956, 985, 990, 1001, 1012, 1125, 1156, 1166, 1214, 1250, 1294, 1308, 1330, 1336, 1364, 1385, 1401, 1421, 1453, 1459, 1635, 1686, 1738, 1822, 3047, 3082, 3105, 3179, 3180, 3205, 3233, 3273, 3772
Zero-point energy: 433 kJ/mol
Entropy at 298.15 K (vibrations below 60 cm^-1 counted as 60): 491.0 J/(mol K)
Rotational constants (GHz): 1.624, 0.342, 0.301

### C=C[C@@H]1[C@@H](C=C)[C@@H](N(C)c2cccc3nn[nH]c23)CCC[C@H]1NN, C18H26N6

Frequencies (harmonic, cm-1): 39, 40, 50, 91, 109, 119, 122, 142, 155, 164, 192, 205, 208, 223, 236, 246, 271, 281, 287, 304, 318, 323, 342, 361, 384, 416, 426, 475, 484, 492, 509, 536, 560, 565, 576, 585, 634, 652, 658, 667, 713, 730, 742, 754, 802, 811, 823, 857, 867, 893, 894, 902, 921, 941, 953, 956, 958, 975, 982, 1001, 1009, 1019, 1030, 1045, 1052, 1060, 1071, 1076, 1085, 1100, 1114, 1139, 1141, 1152, 1158, 1167, 1179, 1213, 1215, 1229, 1250, 1255, 1264, 1283, 1292, 1307, 1308, 1314, 1320, 1332, 1337, 1348, 1352, 1364, 1379, 1388, 1396, 1398, 1408, 1418, 1439, 1447, 1458, 1461, 1470, 1478, 1490, 1492, 1500, 1503, 1510, 1525, 1547, 1642, 1659, 1671, 1678, 1686, 2979, 2998, 3004, 3014, 3031, 3034, 3067, 3067, 3078, 3092, 3099, 3115, 3136, 3138, 3144, 3154, 3156, 3189, 3209, 3221, 3225, 3234, 3457, 3472, 3560, 3581
Zero-point energy: 1136 kJ/mol
Entropy at 298.15 K (vibrations below 60 cm^-1 counted as 60): 627.0 J/(mol K)
Rotational constants (GHz): 0.424, 0.172, 0.151